Distorted molecules, calculated positions (Å) and forces (eV/Å, ±0.009). Atoms in the order of the SMILES, hydrogens last

NC[C@H]1NC(=O)[C@@H]1C=O

Energy above the relaxed shape: 2.512 eV

atom,x (Å),y (Å),z (Å),Fx (eV/Å),Fy (eV/Å),Fz (eV/Å)
N1,0.479,0.614,-1.959,-0.958,2.100,-3.044
C2,1.108,0.985,-0.715,-1.305,2.732,0.029
C3,0.212,0.469,0.440,5.658,2.235,-0.382
N4,-1.118,0.784,0.479,-5.230,2.495,0.329
C5,-1.552,-0.544,0.493,-5.497,2.513,0.766
O6,-2.745,-0.885,0.683,3.688,-0.368,-0.696
C7,-0.144,-0.927,0.325,1.194,-5.519,-0.958
C8,0.313,-1.875,1.423,-12.591,-4.368,-10.866
O9,1.044,-1.698,2.182,11.711,2.958,11.642
H10,-0.369,1.254,-2.134,1.144,-1.527,1.007
H11,1.020,1.030,-2.766,-0.100,-1.085,1.149
H12,1.241,2.118,-0.681,-0.527,-0.994,0.493
H13,2.136,0.703,-0.673,0.489,-1.162,0.229
H14,0.773,0.733,1.347,-0.191,-0.368,0.164
H15,-1.713,1.664,0.731,1.839,-2.248,-0.584
H16,0.050,-1.554,-0.618,-0.182,1.429,0.937
H17,-0.344,-2.873,1.397,0.858,1.175,-0.214

CC#CC[C@H](S)Cl

Energy above the relaxed shape: 0.510 eV

atom,x (Å),y (Å),z (Å),Fx (eV/Å),Fy (eV/Å),Fz (eV/Å)
C1,0.397,1.585,-2.268,0.007,-0.012,0.039
C2,-0.110,0.757,-1.178,-0.024,-0.013,0.005
C3,-0.539,0.064,-0.289,-0.039,0.009,-0.078
C4,-1.048,-0.767,0.798,-0.137,-0.148,-0.045
C5,0.054,-1.342,1.687,0.282,0.586,-0.617
S6,1.092,-0.009,2.350,-1.118,-3.657,6.140
Cl7,1.023,-2.527,0.749,-0.039,-0.065,0.024
H8,0.051,2.612,-2.166,-0.003,0.008,0.000
H9,0.057,1.203,-3.227,-0.006,-0.007,-0.024
H10,1.485,1.591,-2.271,0.007,-0.002,-0.001
H11,-1.709,-0.178,1.435,0.016,-0.008,-0.009
H12,-1.625,-1.598,0.389,-0.024,0.016,-0.007
H13,-0.395,-1.911,2.496,0.233,0.265,0.178
H14,1.296,0.605,1.363,0.846,3.027,-5.605

O=C(/C=C/F)CF

Energy above the relaxed shape: 0.172 eV

atom,x (Å),y (Å),z (Å),Fx (eV/Å),Fy (eV/Å),Fz (eV/Å)
O1,1.152,1.277,0.353,0.666,0.299,-0.183
C2,0.604,0.285,-0.050,-1.959,-0.879,0.619
C3,-0.834,-0.018,0.232,0.037,0.298,0.060
C4,-1.530,0.860,0.942,0.901,2.279,0.974
F5,-2.804,0.749,1.282,-0.130,-0.453,-0.194
C6,1.318,-0.784,-0.821,1.872,0.368,0.076
F7,0.584,-1.859,-1.206,-0.587,-0.244,0.147
H8,-1.297,-0.917,-0.112,-0.033,-0.352,-0.211
H9,-1.092,1.831,1.346,-0.505,-1.509,-0.697
H10,1.712,-0.306,-1.706,0.202,0.114,-0.377
H11,2.185,-1.121,-0.221,-0.464,0.078,-0.214

C=C/C=C(/OC(C)=O)C(=O)c1cccs1

Energy above the relaxed shape: 2.547 eV

atom,x (Å),y (Å),z (Å),Fx (eV/Å),Fy (eV/Å),Fz (eV/Å)
C1,-2.682,-2.054,-2.775,-3.878,-10.461,-7.702
C2,-1.609,-1.918,-2.244,7.377,3.478,5.127
C3,-1.622,-0.665,-1.518,1.437,0.994,1.186
C4,-0.621,-0.154,-0.785,-0.138,0.099,-0.007
O5,-0.886,1.014,-0.072,0.037,0.098,0.079
C6,-0.009,2.041,-0.279,-0.016,-0.041,-0.029
C7,-0.342,3.199,0.606,-0.009,0.007,0.011
O8,0.895,1.975,-1.063,0.001,0.004,0.014
C9,0.714,-0.790,-0.587,-0.051,0.040,0.055
O10,1.222,-1.463,-1.464,-0.002,-0.069,-0.066
C11,1.380,-0.623,0.715,0.008,0.002,-0.028
C12,0.879,-0.228,1.935,-0.043,0.008,0.010
C13,1.850,-0.283,2.962,0.027,-0.009,0.027
C14,3.065,-0.713,2.496,0.004,0.007,0.018
S15,3.035,-1.068,0.831,0.013,-0.006,0.002
H16,-3.583,-1.744,-2.979,-4.166,2.794,-0.147
H17,-2.666,-3.269,-3.475,-0.319,3.274,1.766
H18,-0.703,-2.507,-2.224,-0.338,-0.216,-0.282
H19,-2.541,-0.091,-1.542,0.047,-0.009,0.009
H20,-0.156,2.914,1.641,0.005,0.002,-0.004
H21,0.280,4.045,0.340,-0.001,0.004,0.001
H22,-1.396,3.450,0.513,0.007,0.003,0.003
H23,-0.147,0.070,2.084,0.010,-0.001,-0.010
H24,1.663,-0.023,3.992,-0.001,0.000,-0.020
H25,3.976,-0.837,3.058,-0.009,0.002,-0.010

C=C(/C=C\CC#N)C(=O)O

Energy above the relaxed shape: 2.723 eV

atom,x (Å),y (Å),z (Å),Fx (eV/Å),Fy (eV/Å),Fz (eV/Å)
C1,0.630,0.539,1.137,4.781,0.343,7.154
C2,-0.398,0.827,0.449,-1.399,-1.210,-2.696
C3,-0.454,0.439,-0.957,-0.698,1.839,-3.397
C4,0.144,-0.618,-1.590,-4.215,3.799,-3.587
C5,0.554,-1.757,-0.941,4.001,-3.138,4.073
C6,2.107,-1.726,-0.967,-17.578,-0.917,0.749
N7,3.164,-1.725,-0.987,15.913,0.202,-0.347
C8,-1.583,1.448,0.973,1.753,0.242,2.570
O9,-2.426,1.753,0.211,-2.578,0.975,0.112
O10,-1.506,1.683,2.397,-2.942,0.097,-2.501
H11,1.627,0.175,0.861,-0.808,-0.066,-0.593
H12,0.675,0.830,2.347,-0.401,-0.750,-3.374
H13,-1.020,1.234,-1.635,1.415,-1.850,1.398
H14,-0.023,-0.749,-2.738,0.448,0.720,2.155
H15,0.221,-1.757,0.148,0.692,0.004,-1.188
H16,0.253,-2.720,-1.321,-0.156,-0.086,-0.580
H17,-2.466,1.936,2.577,1.776,-0.205,0.052

N#Cc1ccc([C@H](C=O)CC2CC2)cc1

Energy above the relaxed shape: 11.124 eV

atom,x (Å),y (Å),z (Å),Fx (eV/Å),Fy (eV/Å),Fz (eV/Å)
N1,-0.365,-5.778,-0.738,-1.251,-9.877,-2.011
C2,-0.277,-4.711,-0.547,2.398,12.316,3.233
C3,0.158,-3.292,-0.174,-2.567,-0.073,3.103
C4,0.850,-2.509,-1.132,-2.438,-9.203,-3.418
C5,1.027,-1.307,-0.888,0.703,7.355,4.811
C6,0.621,-0.856,0.513,9.469,12.647,-14.757
C7,0.954,0.871,0.594,2.248,-1.692,1.969
C8,1.650,0.874,2.013,-3.763,3.440,-3.414
O9,1.217,1.626,2.836,-0.106,0.014,1.908
C10,-0.268,1.774,0.705,-3.719,-3.672,-2.357
C11,-1.131,1.594,-0.693,3.704,-0.897,2.144
C12,-1.855,2.585,-1.257,-7.217,8.433,7.914
C13,-0.732,2.711,-1.860,12.276,-0.243,-1.175
C14,-0.032,-1.275,1.401,-4.602,-11.284,-1.294
C15,-0.292,-2.618,1.113,-0.850,-6.242,-1.599
H16,0.939,-3.018,-2.144,0.501,0.885,1.300
H17,1.507,-0.632,-1.565,-0.017,0.494,0.093
H18,1.837,1.264,-0.111,-2.168,-1.122,1.003
H19,2.558,0.465,2.038,3.798,-2.356,0.706
H20,-0.138,2.817,0.860,0.418,0.733,0.198
H21,-1.016,1.329,1.489,1.623,1.002,-0.998
H22,-1.465,0.669,-1.042,0.395,-1.869,-0.152
H23,-2.747,2.778,-1.656,-3.687,-0.535,-1.484
H24,-1.877,3.725,-0.274,-0.426,-2.628,-2.249
H25,0.318,3.245,-1.370,-3.353,-1.048,-1.636
H26,-0.493,2.256,-2.774,0.033,-0.283,-1.351
H27,-0.154,-1.005,2.239,-2.156,4.434,10.933
H28,-0.801,-3.319,1.878,0.753,1.272,-1.423

CS[SiH2]OCC=O

Energy above the relaxed shape: 0.273 eV

atom,x (Å),y (Å),z (Å),Fx (eV/Å),Fy (eV/Å),Fz (eV/Å)
C1,-1.557,-0.567,1.703,1.291,0.256,0.364
S2,0.428,-0.408,1.943,-2.638,-0.098,-0.098
Si3,0.911,-1.380,0.170,0.518,-0.095,-0.216
O4,0.608,-0.544,-1.210,-0.082,0.017,0.049
C5,0.993,0.786,-1.390,0.003,-0.004,-0.028
C6,-0.137,1.765,-1.192,0.006,-0.021,0.008
O7,-1.256,1.468,-0.867,-0.012,0.004,0.001
H8,-1.853,-1.613,1.716,0.326,-0.043,0.024
H9,-2.013,-0.055,2.546,0.235,0.022,0.035
H10,-1.864,-0.089,0.778,0.325,0.036,-0.020
H11,0.241,-2.669,-0.040,-0.061,0.045,0.059
H12,2.367,-1.512,0.370,0.083,-0.124,-0.192
H13,1.804,1.093,-0.718,0.008,-0.001,0.011
H14,1.364,0.921,-2.411,-0.006,-0.007,0.009
H15,0.147,2.817,-1.378,0.004,0.012,-0.006

C#C[C@H]1COC(=O)[C@@H]1CCO

Energy above the relaxed shape: 2.276 eV

atom,x (Å),y (Å),z (Å),Fx (eV/Å),Fy (eV/Å),Fz (eV/Å)
C1,-3.177,0.882,0.752,-1.911,0.322,1.143
C2,-2.147,0.703,0.228,4.784,-1.516,-2.456
C3,-0.818,0.436,-0.432,-1.315,2.795,0.618
C4,-0.492,1.747,-1.327,5.084,-11.082,-0.625
O5,1.014,1.516,-1.497,-2.155,1.681,-0.098
C6,1.497,0.919,-0.426,-2.170,-1.176,0.385
O7,2.646,0.721,-0.313,2.948,-0.411,0.647
C8,0.389,0.373,0.545,-0.696,4.136,-2.423
C9,0.733,-0.893,1.161,0.962,0.052,0.255
C10,0.616,-2.122,0.333,3.849,1.158,-0.493
O11,1.229,-1.893,-0.942,3.291,0.766,0.270
H12,-3.973,0.907,1.390,-1.675,0.296,0.901
H13,-0.818,-0.436,-1.070,-0.184,-0.070,-0.177
H14,-0.664,2.564,-0.949,-1.657,8.382,4.248
H15,-0.797,1.637,-2.272,-1.622,-0.243,-3.340
H16,0.294,1.258,1.277,-0.069,-1.523,-0.609
H17,1.685,-0.686,1.598,1.172,-0.579,0.100
H18,0.123,-0.970,1.975,-1.849,-0.627,2.419
H19,-0.348,-2.282,0.092,-3.306,-0.955,-0.509
H20,1.085,-2.964,0.825,-0.196,-0.315,0.190
H21,2.219,-1.558,-0.784,-3.288,-1.090,-0.444